## Conformers, calculated (isolated molecules, atoms numbered as in the SMILES, hydrogens last, ±0.1 kcal/mol)

### CO[C@@H]1NC[C@H]2CCO[C@H]2S1

conformer: shape | relative energy (kcal/mol)
1: C1-O2-C3-N4 -168°; O2 on C3 axial; C7 on C6 axial; O9 on C10 equatorial | 0.00
2: C1-O2-C3-N4 -74°; O2 on C3 equatorial; C7 on C6 equatorial; O9 on C10 axial | 0.82
3: C1-O2-C3-N4 51°; O2 on C3 equatorial; C7 on C6 equatorial; O9 on C10 axial | 2.76

### C=C[C@@H](OC)[Si@@](C)(CNN)c1noc(Sc2nnon2)n1

1: C1-C2-C3-O4 132°; C2-C3-O4-C5 -66°; C2-C3-Si6-C7 54°; C3-Si6-C8-N9 174°; Si6-C8-N9-N10 -179° | 0.00
2: C1-C2-C3-O4 145°; C2-C3-O4-C5 -70°; C2-C3-Si6-C7 -61°; C3-Si6-C8-N9 51°; Si6-C8-N9-N10 177° | 0.41
3: C1-C2-C3-O4 142°; C2-C3-O4-C5 -68°; C2-C3-Si6-C7 -176°; C3-Si6-C8-N9 176°; Si6-C8-N9-N10 176° | 1.05
4: C1-C2-C3-O4 -13°; C2-C3-O4-C5 -82°; C2-C3-Si6-C7 -63°; C3-Si6-C8-N9 -63°; Si6-C8-N9-N10 180° | 2.06